Calculated electron affinities of radicals (isolated molecules, 298.15 K, from a machine-learned potential, ±2 kJ/mol)

| radical | anion | electron affinity (kJ/mol) |
| --- | --- | --- |
| [CH2]S(=O)(=O)C=CCC(F)(F)F | [CH2-]S(=O)(=O)C=CCC(F)(F)F | 250 |
| [O]C(=CC(=O)CB(O)O)CCO | O=C(C=C([O-])CCO)CB(O)O | 344 |
| O=C([CH]B(O)O)C=C(O)CCO | O=C(C=C(O)CCO)[CH-]B(O)O | 239 |
| [O]B(O)CC(=O)C=C(O)CCO | O=C(C=C(O)CCO)CB([O-])O | 331 |
| [CH2]C(=O)NC1CCCC2CCC21 | [CH2-]C(=O)NC1CCCC2CCC21 | 153 |
| CC(=O)[N]C1CCCC2CCC21 | CC(=O)[N-]C1CCCC2CCC21 | 262 |
| COC(=O)[C]1COC(C(=O)OC)C1 | COC(=O)[C-]1COC(C(=O)OC)C1 | 176 |
| COC(=O)[C]1CC(C(=O)OC)CO1 | COC(=O)[C-]1CC(C(=O)OC)CO1 | 115 |